## Reaction enthalpies from bond strengths (computed, isolated molecules, 298.15 K, bond dissociation enthalpies in kJ/mol, ±1.8 kJ/mol)

CC(=O)C(O)O + hydrogen, [H][H] -> methane, C + O=CC(O)O; broken C-C in CC(=O)C(O)O 370, H-H in hydrogen, [H][H] 435; formed C-H in methane, C 438, C-H in O=CC(O)O 384; ΔH 805 - 822 = -17 kJ/mol